Bond lengths and angles, calculated (isolated molecules, atoms numbered as in the SMILES, hydrogens last)

C#C[C@H](N)c1cnc(NC(=O)Nc2csnc2NC(C)=O)nc1:

bond: length (Å)
C1#C2: 1.206
C2-C3: 1.472
C3-N4: 1.464
C3-C5: 1.515
C5:C6: 1.392
C6:N7: 1.330
N7:C8: 1.336
C8-N9: 1.377
N9-C10: 1.398
C10=O11: 1.214
C10-N12: 1.358
N12-C13: 1.390
C13:C14: 1.367
C14:S15: 1.703
S15:N16: 1.647
N16:C17: 1.312
C17-N18: 1.393
N18-C19: 1.384
C19-C20: 1.500
C19=O21: 1.215
C8:N22: 1.337
N22:C23: 1.334
C23:C5: 1.387
C17:C13: 1.431
C1-H24: 1.062
C3-H25: 1.093
N4-H26: 1.013
N4-H27: 1.012
C6-H28: 1.082
N9-H29: 1.007
N12-H30: 1.017
C14-H31: 1.075
N18-H32: 1.009
C20-H33: 1.088
C20-H34: 1.087
C20-H35: 1.084
C23-H36: 1.082

angle: value (degrees)
C1-C2-C3: 177.8
C2-C3-N4: 113.8
C2-C3-C5: 112.0
N4-C3-C5: 109.0
C3-C5-C6: 124.2
C3-C5-C23: 120.2
C6-C5-C23: 115.6
C5-C6-N7: 123.2
C6-N7-C8: 116.0
N7-C8-N9: 114.3
N7-C8-N22: 126.2
N9-C8-N22: 119.5
C8-N9-C10: 131.9
N9-C10-O11: 119.8

O=C(O)/C=C/C(=O)OCc1ccncc1:

bond: length (Å)
O1=C2: 1.203
C2-O3: 1.346
C2-C4: 1.481
C4=C5: 1.333
C5-C6: 1.482
C6=O7: 1.205
C6-O8: 1.343
O8-C9: 1.443
C9-C10: 1.500
C10:C11: 1.391
C11:C12: 1.389
C12:N13: 1.336
N13:C14: 1.335
C14:C15: 1.391
C15:C10: 1.390
O3-H16: 0.966
C4-H17: 1.080
C5-H18: 1.080
C9-H19: 1.086
C9-H20: 1.087
C11-H21: 1.082
C12-H22: 1.082
C14-H23: 1.082
C15-H24: 1.080

angle: value (degrees)
O1-C2-O3: 123.3
O1-C2-C4: 125.5
O3-C2-C4: 111.2
C2-C4-C5: 120.0
C4-C5-C6: 120.1
C5-C6-O7: 125.1
C5-C6-O8: 110.4
O7-C6-O8: 124.5
C6-O8-C9: 115.4
O8-C9-C10: 110.8
C9-C10-C11: 120.5
C9-C10-C15: 121.6
C11-C10-C15: 117.9
C10-C11-C12: 119.0

O=C(O)/C=C\C(=O)OCc1ccncc1:

bond: length (Å)
O1=C2: 1.205
C2-O3: 1.325
C2-C4: 1.502
C4=C5: 1.342
C5-C6: 1.476
C6=O7: 1.216
C6-O8: 1.332
O8-C9: 1.448
C9-C10: 1.500
C10:C11: 1.389
C11:C12: 1.391
C12:N13: 1.334
N13:C14: 1.336
C14:C15: 1.388
C15:C10: 1.392
O3-H16: 0.981
C4-H17: 1.081
C5-H18: 1.081
C9-H19: 1.087
C9-H20: 1.086
C11-H21: 1.080
C12-H22: 1.082
C14-H23: 1.082
C15-H24: 1.082

angle: value (degrees)
O1-C2-O3: 121.8
O1-C2-C4: 117.8
O3-C2-C4: 120.4
C2-C4-C5: 133.5
C4-C5-C6: 128.4
C5-C6-O7: 126.9
C5-C6-O8: 110.2
O7-C6-O8: 122.9
C6-O8-C9: 115.8
O8-C9-C10: 110.7
C9-C10-C11: 121.5
C9-C10-C15: 120.5
C11-C10-C15: 118.0
C10-C11-C12: 118.7

C#CC/C=C/C=C\C=C/Cc1ccccc1:

bond: length (Å)
C1#C2: 1.205
C2-C3: 1.460
C3-C4: 1.504
C4=C5: 1.339
C5-C6: 1.450
C6=C7: 1.351
C7-C8: 1.450
C8=C9: 1.344
C9-C10: 1.499
C10-C11: 1.512
C11:C12: 1.396
C12:C13: 1.389
C13:C14: 1.392
C14:C15: 1.389
C15:C16: 1.392
C16:C11: 1.392
C1-H17: 1.061
C3-H18: 1.093
C3-H19: 1.093
C4-H20: 1.085
C5-H21: 1.082
C6-H22: 1.084
C7-H23: 1.082
C8-H24: 1.082
C9-H25: 1.084
C10-H26: 1.090
C10-H27: 1.092
C12-H28: 1.083
C13-H29: 1.081
C14-H30: 1.081
C15-H31: 1.081
C16-H32: 1.083

angle: value (degrees)
C1-C2-C3: 179.4
C2-C3-C4: 114.4
C3-C4-C5: 125.3
C4-C5-C6: 122.7
C5-C6-C7: 126.1
C6-C7-C8: 125.5
C7-C8-C9: 125.8
C8-C9-C10: 126.9
C9-C10-C11: 112.0
C10-C11-C12: 120.1
C10-C11-C16: 121.1
C12-C11-C16: 118.7
C11-C12-C13: 120.6
C12-C13-C14: 120.2

C#CC/C=C/C=C\C=C\Cc1ccccc1:

bond: length (Å)
C1#C2: 1.205
C2-C3: 1.460
C3-C4: 1.504
C4=C5: 1.339
C5-C6: 1.450
C6=C7: 1.350
C7-C8: 1.450
C8=C9: 1.341
C9-C10: 1.497
C10-C11: 1.512
C11:C12: 1.392
C12:C13: 1.392
C13:C14: 1.389
C14:C15: 1.392
C15:C16: 1.389
C16:C11: 1.396
C1-H17: 1.061
C3-H18: 1.093
C3-H19: 1.093
C4-H20: 1.085
C5-H21: 1.083
C6-H22: 1.084
C7-H23: 1.084
C8-H24: 1.084
C9-H25: 1.086
C10-H26: 1.092
C10-H27: 1.092
C12-H28: 1.083
C13-H29: 1.081
C14-H30: 1.081
C15-H31: 1.081
C16-H32: 1.083

angle: value (degrees)
C1-C2-C3: 179.4
C2-C3-C4: 114.4
C3-C4-C5: 125.4
C4-C5-C6: 122.7
C5-C6-C7: 125.8
C6-C7-C8: 126.1
C7-C8-C9: 123.0
C8-C9-C10: 124.3
C9-C10-C11: 112.3
C10-C11-C12: 121.1
C10-C11-C16: 120.2
C12-C11-C16: 118.7
C11-C12-C13: 120.8
C12-C13-C14: 120.1

CC(C)(C)[P@H]CC(F)F:

bond: length (Å)
C1-C2: 1.529
C2-C3: 1.525
C2-C4: 1.530
C2-P5: 1.864
P5-C6: 1.856
C6-C7: 1.502
C7-F8: 1.362
C7-F9: 1.362
C1-H10: 1.091
C1-H11: 1.090
C1-H12: 1.092
C3-H13: 1.090
C3-H14: 1.090
C3-H15: 1.093
C4-H16: 1.091
C4-H17: 1.090
C4-H18: 1.092
P5-H19: 1.412
C6-H20: 1.089
C6-H21: 1.091
C7-H22: 1.089

angle: value (degrees)
C1-C2-C3: 110.0
C1-C2-C4: 109.2
C1-C2-P5: 108.5
C3-C2-C4: 109.6
C3-C2-P5: 113.8
C4-C2-P5: 105.7
C2-P5-C6: 102.0
P5-C6-C7: 110.7
C6-C7-F8: 110.3
C6-C7-F9: 110.0
F8-C7-F9: 106.7